Conformers (computed, gas phase, atoms numbered as in the SMILES, hydrogens last, ±0.1 kcal/mol)

**Cc1ccc(C=C=Cc2cccs2)cc1**

conformer	shape	ΔE (kcal/mol)
1	C4-C5-C6-C7 6°; C7-C8-C9-C10 -177°	0.00
2	C4-C5-C6-C7 -174°; C7-C8-C9-C10 -177°	0.01
3	C4-C5-C6-C7 -178°; C7-C8-C9-C10 5°	0.83
4	C4-C5-C6-C7 -173°; C7-C8-C9-C10 3°	0.85
5	C4-C5-C6-C7 4°; C7-C8-C9-C10 2°	0.87

**ClCC=C=CC1CCC1**

conformer	shape	ΔE (kcal/mol)
1	Cl1-C2-C3-C4 -117°; C4-C5-C6-C7 127°	0.00
2	Cl1-C2-C3-C4 116°; C4-C5-C6-C7 -128°	0.10
3	Cl1-C2-C3-C4 -116°; C4-C5-C6-C7 7°	0.72
4	Cl1-C2-C3-C4 -116°; C4-C5-C6-C7 133°	1.24
5	Cl1-C2-C3-C4 120°; C4-C5-C6-C7 172°	2.20

**Clc1ccc(C=C=CC2CCC2)cc1**

conformer	shape	ΔE (kcal/mol)
1	C4-C5-C6-C7 -178°; C7-C8-C9-C10 6°	0.00
2	C4-C5-C6-C7 -4°; C7-C8-C9-C10 6°	0.41
3	C4-C5-C6-C7 -5°; C7-C8-C9-C10 5°	0.41